Computed positions (Å), relaxed molecules. Atoms in the order of the SMILES, hydrogens last

Positions:
C1 -2.459 -1.756 -0.730
C2 -0.938 -1.760 -0.691
C3 -0.318 -0.392 -1.015
C4 1.211 -0.431 -1.035
C5 1.625 -0.326 0.442
C6 0.593 0.637 1.045
B7 1.042 2.152 1.229
O8 2.368 2.428 1.366
O9 0.130 3.154 1.280
C10 -0.605 0.569 0.121
O11 -1.621 1.223 0.263
H12 -2.873 -1.053 -0.011
H13 -2.852 -2.747 -0.506
H14 -2.817 -1.466 -1.718
H15 -0.547 -2.478 -1.415
H16 -0.591 -2.093 0.291
H17 -0.759 -0.012 -1.937
H18 1.597 -1.327 -1.520
H19 1.594 0.434 -1.580
H20 1.562 -1.306 0.918
H21 2.643 0.034 0.559
H22 0.255 0.334 2.041
H23 2.518 3.367 1.501
H24 -0.759 2.815 1.104

SMILES: CC[C@@H]1CC[C@@H](B(O)O)C1=O

---

Positions:
C1 -2.451 0.907 2.546
S2 -1.898 2.481 1.873
C3 -0.762 1.923 0.698
N4 -0.536 0.678 0.525
O5 0.438 0.549 -0.506
C6 0.761 -0.751 -0.759
O7 0.304 -1.701 -0.200
C8 1.803 -0.785 -1.865
N9 2.231 -2.111 -2.244
H10 -2.903 0.305 1.764
H11 -3.185 1.148 3.310
H12 -1.614 0.370 2.980
H13 -0.260 2.696 0.122
H14 2.660 -0.198 -1.532
H15 1.393 -0.264 -2.729
H16 2.589 -2.598 -1.433
H17 1.433 -2.651 -2.552

SMILES: CS/C=N/OC(=O)CN

---

Positions:
C1 -0.607 -2.947 -2.960
C2 -0.712 -1.753 -2.383
C3 0.125 -1.316 -1.224
O4 0.148 0.080 -1.175
C5 1.355 0.632 -0.623
C6 1.164 2.110 -0.519
C7 0.824 2.745 0.606
C8 0.567 2.112 1.912
C9 0.905 2.826 3.148
O10 -0.444 2.773 2.698
S11 -0.537 -1.968 0.348
C12 -2.187 -1.347 0.382
O13 -0.563 -3.398 0.256
O14 0.192 -1.338 1.418
H15 0.106 -3.681 -2.612
H16 -1.246 -3.221 -3.787
H17 -1.432 -1.019 -2.723
H18 1.127 -1.758 -1.260
H19 1.556 0.180 0.345
H20 2.181 0.396 -1.300
H21 1.288 2.684 -1.428
H22 0.692 3.821 0.591
H23 0.508 1.033 1.953
H24 1.371 3.802 3.079
H25 1.116 2.256 4.043
H26 -2.587 -1.627 1.354
H27 -2.152 -0.266 0.279
H28 -2.757 -1.813 -0.417

SMILES: C=C[C@@H](OC/C=C\[C@H]1CO1)S(C)(=O)=O

---

Positions:
C1 0.678 1.206 2.197
C2 1.029 0.346 1.022
O3 1.200 0.805 -0.093
C4 1.162 -1.137 1.272
C5 1.457 -1.919 0.012
O6 0.299 -2.070 -0.797
Si7 -0.384 -1.087 -1.878
S8 -1.901 0.238 -0.897
C9 -1.503 1.920 -1.292
O10 -1.790 0.097 0.543
O11 -3.168 -0.052 -1.532
H12 0.814 2.254 1.947
H13 -0.370 1.021 2.434
H14 1.276 0.943 3.068
H15 1.968 -1.285 1.997
H16 0.243 -1.495 1.740
H17 1.783 -2.925 0.265
H18 2.245 -1.427 -0.558
H19 -1.232 -1.919 -2.736
H20 0.540 -0.228 -2.632
H21 -2.282 2.512 -0.813
H22 -1.547 2.045 -2.371
H23 -0.520 2.158 -0.898

SMILES: CC(=O)CCO[SiH2]S(C)(=O)=O

---

Positions:
C1 1.239 -3.003 -0.378
C2 0.781 -1.739 -0.434
C3 -0.291 -1.323 0.479
C4 -0.629 -0.070 0.817
P5 -1.968 0.258 1.995
C6 -2.900 1.510 1.020
C7 -1.085 1.411 3.124
C8 1.334 -0.793 -1.398
C9 0.845 0.320 -2.014
C10 1.840 0.741 -2.949
C11 2.860 -0.143 -2.830
O12 2.573 -1.083 -1.895
H13 2.032 -3.343 -1.025
H14 0.824 -3.699 0.336
H15 -0.830 -2.142 0.946
H16 -0.084 0.772 0.397
H17 -3.659 1.965 1.655
H18 -2.245 2.295 0.636
H19 -3.401 1.023 0.185
H20 -0.553 2.190 2.576
H21 -0.374 0.855 3.732
H22 -1.810 1.880 3.790
H23 -0.120 0.764 -1.847
H24 1.802 1.585 -3.614
H25 3.818 -0.233 -3.306

SMILES: C=C(/C=C/P(C)C)c1ccco1

---

Positions:
C1 -0.561 2.290 -1.743
C2 -0.254 0.930 -1.186
O3 0.411 0.124 -1.805
C4 -0.861 0.628 0.169
C5 -0.167 -0.341 1.116
O6 -0.404 -0.298 2.306
N7 0.690 -1.233 0.553
C8 1.276 -2.262 1.328
Cl9 0.304 -3.784 1.308
H10 -0.075 3.046 -1.127
H11 -1.634 2.480 -1.699
H12 -0.206 2.363 -2.766
H13 -1.029 1.546 0.727
H14 -1.854 0.209 -0.027
H15 0.787 -1.219 -0.453
H16 1.328 -1.950 2.363
H17 2.250 -2.528 0.937

SMILES: CC(=O)CC(=O)NCCl